Enthalpies of isomers, calculated (gas phase, 298.15 K)

**C10H13NO3 (±0.6 kcal/mol)**

isomer                        ΔH relative to the lowest isomer listed (kcal/mol)
CO/C(Cc1ccco1)=N/CC(C)=O      43.8
COc1ccc(CN(C=O)CO)cc1         23.8
COCOC(=O)Cc1ccc(N)cc1         15.5
COc1ccc(N[C@@H](C)C(=O)O)cc1  14.0
COC[C@@H](C(=O)O)c1ccc(N)cc1  9.8
O=C(NCc1ccccc1)OCCO           5.1
NCc1ccc(C(=O)O)c(CCO)c1       4.2
O=C(NCO)OCCc1ccccc1           0.0

**C7H13NO (±0.19 kcal/mol)**

isomer          ΔH relative to the lowest isomer listed (kcal/mol)
COC/N=C\CC1CC1  2.2
COC/N=C/CC1CC1  0.0